**Calculated reaction enthalpies from bond strengths (gas phase, 298.15 K, bond dissociation enthalpies in kcal/mol, ±0.5 kcal/mol)**

C1CCC(C2CCC2)C1 + ClCl -> Cl + ClC1CCCC1C1CCC1; broken H-C in C1CCC(C2CCC2)C1 96.5, Cl-Cl in ClCl 57.8; formed H-Cl in Cl 103.0, C-Cl in ClC1CCCC1C1CCC1 84.0; ΔH 154.3 - 187.0 = -32.7 kcal/mol

C=CC1CCC(SC)C1 + [H][H] -> C=C + CSC1CCCC1; broken C-C in C=CC1CCC(SC)C1 97.5, H-H in [H][H] 104.1; formed C-H in C=C 110.5, C-H in CSC1CCCC1 96.4; ΔH 201.6 - 206.9 = -5.3 kcal/mol